Computed effects of one substituent (isolated molecules, 298.15 K, ±0.5 kcal/mol)

**Bond dissociation enthalpy**

substituent	molecule	product	bond dissociation enthalpy (kcal/mol)
tert-butyl	CC(C)(C)c1ccnc([N+](=O)[O-])n1	CC(C)(C)c1c[c]nc([N+](=O)[O-])n1 + [H]	108.2
benzyl	O=[N+]([O-])c1nccc(Cc2ccccc2)n1	O=[N+]([O-])c1n[c]cc(Cc2ccccc2)n1 + [H]	108.9
amino	Nc1ccnc([N+](=O)[O-])n1	Nc1c[c]nc([N+](=O)[O-])n1 + [H]	108.9
propargyl	C#CCc1ccnc([N+](=O)[O-])n1	C#CCc1c[c]nc([N+](=O)[O-])n1 + [H]	109.1
methylthio	CSc1ccnc([N+](=O)[O-])n1	CSc1c[c]nc([N+](=O)[O-])n1 + [H]	109.3

substituent	molecule	product	bond dissociation enthalpy (kcal/mol)
carboxymethyl	Nc1cccc(CCC(=O)O)c1	Nc1cc[c]c(CCC(=O)O)c1 + [H]	113.3
allyl	C=CCCc1cccc(N)c1	C=CCCc1[c]ccc(N)c1 + [H]	113.5
hydroxymethyl	Nc1cccc(CCO)c1	Nc1cc[c]c(CCO)c1 + [H]	113.6
methoxymethyl	COCCc1cccc(N)c1	COCCc1[c]ccc(N)c1 + [H]	113.7
formyl	Nc1cccc(CC=O)c1	Nc1cc[c]c(CC=O)c1 + [H]	113.8

**Proton affinity**

substituent	molecule	product	proton affinity (kcal/mol)
ethynyl	C#CC1CN(C=O)CCO1	C#CC1CN(C=O)CC[OH+]1	187.7
carboxy	O=CN1CCOC(C(=O)O)C1	O=CN1CC[OH+]C(C(=O)O)C1	189.4
tert-butyl	CC(C)(C)C1CN(C=O)CCO1	CC(C)(C)C1CN(C=O)CC[OH+]1	194.8
phenyl	O=CN1CCOC(c2ccccc2)C1	O=CN1CC[OH+]C(c2ccccc2)C1	195.1
acetyl	CC(=O)C1CN(C=O)CCO1	CC(=O)C1CN(C=O)CC[OH+]1	196.6